## Computed bond dissociation enthalpy by substituent (gas phase, 298.15 K, from a machine-learned potential, ±2 kJ/mol)

{"substituent": "cyclopropyl", "molecule": "FC(F)(F)c1ncc(C2CC2)cn1", "product": "FC(F)(F)c1n[c]c(C2CC2)cn1 + [H]", "bond_dissociation_enthalpy_kj_per_mol": 450.0}
{"substituent": "ethyl", "molecule": "CCc1cnc(C(F)(F)F)nc1", "product": "CCc1[c]nc(C(F)(F)F)nc1 + [H]", "bond_dissociation_enthalpy_kj_per_mol": 447.7}
{"substituent": "methylthio", "molecule": "CSc1cnc(C(F)(F)F)nc1", "product": "CSc1[c]nc(C(F)(F)F)nc1 + [H]", "bond_dissociation_enthalpy_kj_per_mol": 446.7}
{"substituent": "acetoxy", "molecule": "CC(=O)Oc1cnc(C(F)(F)F)nc1", "product": "CC(=O)Oc1[c]nc(C(F)(F)F)nc1 + [H]", "bond_dissociation_enthalpy_kj_per_mol": 453.1}
{"substituent": "fluoro", "molecule": "Fc1cnc(C(F)(F)F)nc1", "product": "Fc1[c]nc(C(F)(F)F)nc1 + [H]", "bond_dissociation_enthalpy_kj_per_mol": 455.0}